## Calculated enthalpies of homolysis (isolated molecules, 298.15 K, from a machine-learned potential, ±0.4 kcal/mol)

### CC(=O)C=C[N+](=O)[O-]

bond: radicals formed | enthalpy of homolysis (kcal/mol)
C-C: [CH3] (methyl radical) + O=[C]C=C[N+](=O)[O-] | 77.5
C-C: C[C]=O (acetyl radical) + [CH]=C[N+](=O)[O-] | 95.6
C-H: [CH2]C(=O)C=C[N+](=O)[O-] + [H] (hydrogen atom) | 95.4
C-H: CC(=O)[C]=C[N+](=O)[O-] + [H] (hydrogen atom) | 110.5
C-H: CC(=O)C=[C][N+](=O)[O-] + [H] (hydrogen atom) | 116.2
C-N: [CH]=CC(C)=O + O=[N+][O-] | 67.9

### C=C(C)C=CCO

C-C: C=[C]C=CCO + [CH3] (methyl radical) | 92.8
C-C: C=[C]C + [CH]=CCO | 114.0
C-C: [CH]=CC(=C)C + [CH2]O | 98.1
C-O: [CH2]C=CC(=C)C + [OH] (hydroxyl radical) | 74.9
C-H: [CH]=C(C)C=CCO + [H] (hydrogen atom) | 112.7
C-H: [CH2]C(=C)C=CCO + [H] (hydrogen atom) | 90.8
C-H: C=C(C)[C]=CCO + [H] (hydrogen atom) | 103.7
C-H: C=C(C)C=[C]CO + [H] (hydrogen atom) | 109.8
C-H: C=C(C)C=C[CH]O + [H] (hydrogen atom) | 75.9
O-H: C=C(C)C=CC[O] + [H] (hydrogen atom) | 105.7

### COC(=O)OC (dimethyl carbonate)

C-O: [CH3] (methyl radical) + COC([O])=O | 88.0
C-O: C[O] (methoxy radical) + CO[C]=O | 102.6
C-H: [CH2]OC(=O)OC + [H] (hydrogen atom) | 99.8

### CC(C)CCCN=[N+]=[N-]

C-C: [CH3] (methyl radical) + C[CH]CCCN=[N+]=[N-] | 88.2
C-C: C[CH]C (isopropyl radical) + [CH2]CCN=[N+]=[N-] | 87.7
C-C: [CH2]C(C)C + [CH2]CN=[N+]=[N-] | 90.0
C-C: [CH2]CC(C)C + [CH2]N=[N+]=[N-] | 81.4
C-N: [CH2]CCC(C)C + [N]=[N+]=[N-] | 72.6
C-H: [CH2]C(C)CCCN=[N+]=[N-] + [H] (hydrogen atom) | 101.7
C-H: C[C](C)CCCN=[N+]=[N-] + [H] (hydrogen atom) | 96.6
C-H: CC(C)[CH]CCN=[N+]=[N-] + [H] (hydrogen atom) | 99.3
C-H: CC(C)C[CH]CN=[N+]=[N-] + [H] (hydrogen atom) | 99.7
C-H: CC(C)CC[CH]N=[N+]=[N-] + [H] (hydrogen atom) | 91.0